# Isomers, computed (gas phase, 298.15 K)

## C5H8ClNO2 (±0.8 kJ/mol)

| isomer | relative enthalpy (kJ/mol) |
| --- | --- |
| O=C(O)CC/N=C\CCl | 14.3 |
| O=C(O)CC/N=C/CCl | 0.0 |

## C12H16S (±1 kJ/mol)

| isomer | relative enthalpy (kJ/mol) |
| --- | --- |
| CS[C@@H]1CC[C@@H](c2ccccc2)C1 | 0.1 |
| CS[C@@H]1CC[C@H](c2ccccc2)C1 | 0.0 |

## C12H17N5O5Si (±1.4 kJ/mol)

| isomer | relative enthalpy (kJ/mol) |
| --- | --- |
| C#C[C@@H]1C[C@]2(Oc3nnno3)[C@@H]([N+](=O)[O-])[C@]2(OC)N1[Si](C)(C)C | 14.4 |
| C#C[C@@H]1C[C@@]2(Oc3nnno3)[C@@H]([N+](=O)[O-])[C@@]2(OC)N1[Si](C)(C)C | 0.0 |

## C7H11NO3 (±2 kJ/mol)

| isomer | relative enthalpy (kJ/mol) |
| --- | --- |
| O=[N+]([O-])[C@@H]1CO[C@@H](C2CC2)C1 | 374.2 |
| O=[N+]([O-])[C@@H]1CCC=C1CCO | 300.6 |
| CC(=O)CN(C=O)C[C@@H]1CO1 | 128.8 |
| COC[C@@H](C=O)/C=C\C(N)=O | 94.1 |
| C[C@@H](CC#N)OC(=O)CCO | 0.0 |

## C17H28N2S (±1.3 kJ/mol)

| isomer | relative enthalpy (kJ/mol) |
| --- | --- |
| c1ncc(S[C@@H]2CCCCC[C@@H]3CCCCCC[C@H]32)[nH]1 | 8.9 |
| c1ncc(S[C@@H]2CCCCC[C@@H]3CCCCCC[C@@H]32)[nH]1 | 1.4 |
| c1ncc(S[C@@H]2CCCCC[C@H]3CCCCCC[C@@H]32)[nH]1 | 0.8 |
| c1ncc(S[C@@H]2CCCCC[C@H]3CCCCCC[C@H]32)[nH]1 | 0.0 |

## C8H16O (±0.8 kJ/mol)

| isomer | relative enthalpy (kJ/mol) |
| --- | --- |
| CO/C=C(/C)C(C)(C)C | 7.6 |
| CO/C=C(\C)C(C)(C)C | 0.0 |